Deprotonation enthalpies of O=C(CF)C1CO1 (computed, isolated molecules, 298.15 K, ±0.019 eV):

{"ion_formed": "O=C([CH-]F)C1CO1", "atom": "C", "deprotonation_enthalpy_ev": 15.489}
{"ion_formed": "O=C(CF)[C-]1CO1", "atom": "C", "deprotonation_enthalpy_ev": 16.039}